**Calculated reaction enthalpies from bond strengths (isolated molecules, 298.15 K, bond dissociation enthalpies in kJ/mol, from a machine-learned potential, ±3 kJ/mol)**

CC(=O)OCC(O)(C#N)c1ccc(C)cc1 + Br -> CBr + CC(=O)OCC(O)(C#N)c1ccccc1
Broken: C-C in CC(=O)OCC(O)(C#N)c1ccc(C)cc1 434.2, Br-H in Br 364.7
Formed: C-Br in CBr 293.5, C-H in CC(=O)OCC(O)(C#N)c1ccccc1 473.2
ΔH = 798.9 - 766.7 = 32.2 kJ/mol

CCN1CSCC2CCCC21NCC1CNc2[nH]nnc21 + [H][H] -> CCN1CSCC2CCCC21NC + C1Cc2nn[nH]c2N1
Broken: C-C in CCN1CSCC2CCCC21NCC1CNc2[nH]nnc21 307.8, H-H in [H][H] 435.4
Formed: C-H in CCN1CSCC2CCCC21NC 385.4, C-H in C1Cc2nn[nH]c2N1 368.0
ΔH = 743.2 - 753.4 = -10.2 kJ/mol